Conformers (calculated, gas phase, atoms numbered as in the SMILES, hydrogens last, machine-learned potential, ±0.4 kJ/mol):

N[C@@H]1CCC[C@H](Cl)[C@H]1C(=O)Nc1ccn[nH]1

conformer: shape | ΔE (kJ/mol)
1: H17-N1-C2-C3 -167°; C6-C8-C9-O10 55°; C8-C9-N11-C12 -179°; C9-N11-C12-C13 178°; N1 on C2 equatorial; Cl7 on C6 equatorial; C9 on C8 equatorial; hydrogen bond N16-H···O10 2.07 Å | 0.00
2: H17-N1-C2-C3 -172°; C6-C8-C9-O10 71°; C8-C9-N11-C12 177°; C9-N11-C12-C13 -178°; N1 on C2 equatorial; Cl7 on C6 equatorial; C9 on C8 equatorial; hydrogen bond N16-H···O10 2.08 Å | 3.15
3: H17-N1-C2-C3 -158°; C6-C8-C9-O10 53°; C8-C9-N11-C12 -2°; C9-N11-C12-C13 126°; N1 on C2 equatorial; Cl7 on C6 equatorial; C9 on C8 equatorial; hydrogen bond N16-H···N1 2.05 Å | 3.69
4: H17-N1-C2-C3 41°; C6-C8-C9-O10 12°; C8-C9-N11-C12 -174°; C9-N11-C12-C13 173°; N1 on C2 equatorial; Cl7 on C6 equatorial; C9 on C8 equatorial; hydrogen bond N11-H···N1 2.03 Å; hydrogen bond N16-H···O10 2.08 Å | 5.63
5: H17-N1-C2-C3 -64°; C6-C8-C9-O10 -5°; C8-C9-N11-C12 -178°; C9-N11-C12-C13 178°; hydrogen bond N11-H···N1 1.98 Å; hydrogen bond N16-H···O10 2.09 Å | 11.48

CN(C)NC(=S)NCl

1: C1-N2-N4-C5 144°; N2-N4-C5-S6 168°; N4-C5-N7-Cl8 -161° | 0.00
2: C1-N2-N4-C5 66°; N2-N4-C5-S6 -2°; N4-C5-N7-Cl8 29° | 5.55
3: C1-N2-N4-C5 89°; N2-N4-C5-S6 4°; N4-C5-N7-Cl8 -31° | 6.04
4: C1-N2-N4-C5 142°; N2-N4-C5-S6 152°; N4-C5-N7-Cl8 -44° | 7.16
5: C1-N2-N4-C5 52°; N2-N4-C5-S6 -157°; N4-C5-N7-Cl8 167° | 31.05

c1cc2nn[nH]c2cc1CCc1csnn1

1: C8-C9-C10-C11 98°; C9-C10-C11-C12 -59°; C10-C11-C12-C13 112° | 0.00
2: C8-C9-C10-C11 87°; C9-C10-C11-C12 60°; C10-C11-C12-C13 -109° | 3.27
3: C8-C9-C10-C11 96°; C9-C10-C11-C12 -178°; C10-C11-C12-C13 -114° | 7.08

NCc1ncncn1

1: H9-N1-C2-C3 -55°; N1-C2-C3-N4 -176° | 0.00
2: H9-N1-C2-C3 60°; N1-C2-C3-N4 84° | 2.18
3: H9-N1-C2-C3 48°; N1-C2-C3-N4 154° | 2.72

CS(=O)(=O)c1ccncc1[N+](=O)[O-]

1: C1-S2-C5-C6 103°; C9-C10-N11-O12 48° | 0.00
2: C1-S2-C5-C6 31°; C9-C10-N11-O12 127° | 22.79

CC(=O)CNCCN

1: C1-C2-C4-N5 168°; C2-C4-N5-C6 -88°; C4-N5-C6-C7 65°; N5-C6-C7-N8 63°; C6-C7-N8-H19 164°; hydrogen bond N8-H···O3 2.15 Å | 0.00
2: C1-C2-C4-N5 -164°; C2-C4-N5-C6 -157°; C4-N5-C6-C7 -175°; N5-C6-C7-N8 65°; C6-C7-N8-H19 -173° | 0.46
3: C1-C2-C4-N5 168°; C2-C4-N5-C6 -73°; C4-N5-C6-C7 -177°; N5-C6-C7-N8 61°; C6-C7-N8-H19 -46° | 0.87
4: C1-C2-C4-N5 169°; C2-C4-N5-C6 -74°; C4-N5-C6-C7 178°; N5-C6-C7-N8 -62°; C6-C7-N8-H19 -49° | 2.98
5: C1-C2-C4-N5 169°; C2-C4-N5-C6 -73°; C4-N5-C6-C7 179°; N5-C6-C7-N8 -178°; C6-C7-N8-H19 69° | 4.66